**Conformers (computed, isolated molecules, atoms numbered as in the SMILES, hydrogens last, from a machine-learned potential, ±0.004 eV)**

CCCOCOCF

conformer: shape | ΔE (eV)
1: C1-C2-C3-O4 65°; C2-C3-O4-C5 -179°; C3-O4-C5-O6 71°; O4-C5-O6-C7 69°; C5-O6-C7-F8 74° | 0.000
2: C1-C2-C3-O4 62°; C2-C3-O4-C5 -179°; C3-O4-C5-O6 -67°; O4-C5-O6-C7 -60°; C5-O6-C7-F8 89° | 0.034
3: C1-C2-C3-O4 -60°; C2-C3-O4-C5 -83°; C3-O4-C5-O6 -72°; O4-C5-O6-C7 -69°; C5-O6-C7-F8 -74° | 0.047
4: C1-C2-C3-O4 -173°; C2-C3-O4-C5 -97°; C3-O4-C5-O6 70°; O4-C5-O6-C7 69°; C5-O6-C7-F8 73° | 0.056
5: C1-C2-C3-O4 -59°; C2-C3-O4-C5 -81°; C3-O4-C5-O6 -67°; O4-C5-O6-C7 -59°; C5-O6-C7-F8 90° | 0.090

CCCOCOCN

1: C1-C2-C3-O4 62°; C2-C3-O4-C5 176°; C3-O4-C5-O6 68°; O4-C5-O6-C7 70°; C5-O6-C7-N8 -85° | 0.000
2: C1-C2-C3-O4 179°; C2-C3-O4-C5 87°; C3-O4-C5-O6 71°; O4-C5-O6-C7 68°; C5-O6-C7-N8 -86° | 0.061
3: C1-C2-C3-O4 60°; C2-C3-O4-C5 98°; C3-O4-C5-O6 -68°; O4-C5-O6-C7 -70°; C5-O6-C7-N8 -177° | 0.073
4: C1-C2-C3-O4 -177°; C2-C3-O4-C5 -84°; C3-O4-C5-O6 -70°; O4-C5-O6-C7 -68°; C5-O6-C7-N8 -176° | 0.080
5: C1-C2-C3-O4 65°; C2-C3-O4-C5 -175°; C3-O4-C5-O6 -177°; O4-C5-O6-C7 -65°; C5-O6-C7-N8 91° | 0.099

CCCOCOCOC(C)=O

1: C1-C2-C3-O4 63°; C2-C3-O4-C5 -178°; C3-O4-C5-O6 -68°; O4-C5-O6-C7 -70°; C5-O6-C7-O8 -75° | 0.000
2: C1-C2-C3-O4 64°; C2-C3-O4-C5 -177°; C3-O4-C5-O6 70°; O4-C5-O6-C7 66°; C5-O6-C7-O8 74° | 0.020
3: C1-C2-C3-O4 63°; C2-C3-O4-C5 -176°; C3-O4-C5-O6 -67°; O4-C5-O6-C7 -64°; C5-O6-C7-O8 90° | 0.042
4: C1-C2-C3-O4 60°; C2-C3-O4-C5 101°; C3-O4-C5-O6 -69°; O4-C5-O6-C7 -66°; C5-O6-C7-O8 -73° | 0.071
5: C1-C2-C3-O4 58°; C2-C3-O4-C5 75°; C3-O4-C5-O6 67°; O4-C5-O6-C7 63°; C5-O6-C7-O8 71° | 0.076